**Calculated conformers (isolated molecules, atoms numbered as in the SMILES, hydrogens last, ±0.004 eV)**

CC[C@@]1(Nc2nnc[nH]2)C[C@@H]1CN[C@H]1CCC[C@H](C=O)C1

conformer: shape | ΔE (eV)
1: C1-C2-C3-N4 -58°; C2-C3-N4-C5 -53°; C3-N4-C5-N6 123°; C10-C11-C12-N13 -162°; C11-C12-N13-C14 -176°; hydrogen bond N9-H···N13 1.87 Å | 0.000
2: C1-C2-C3-N4 62°; C2-C3-N4-C5 123°; C3-N4-C5-N6 136°; C10-C11-C12-N13 -168°; C11-C12-N13-C14 80°; N13 on C14 equatorial; C19 on C18 axial | 0.090
3: C1-C2-C3-N4 -65°; C2-C3-N4-C5 104°; C3-N4-C5-N6 -14°; C10-C11-C12-N13 -130°; C11-C12-N13-C14 -72°; N13 on C14 equatorial; C19 on C18 axial; hydrogen bond N4-H···N13 2.13 Å | 0.131
4: C1-C2-C3-N4 -177°; C2-C3-N4-C5 87°; C3-N4-C5-N6 -8°; C10-C11-C12-N13 -129°; C11-C12-N13-C14 -56°; N13 on C14 axial; C19 on C18 equatorial; hydrogen bond N4-H···N13 2.11 Å | 0.191
5: C1-C2-C3-N4 60°; C2-C3-N4-C5 68°; C3-N4-C5-N6 9°; C10-C11-C12-N13 88°; C11-C12-N13-C14 -174°; N13 on C14 equatorial; C19 on C18 axial | 0.200

CC[C@@]1(O)[C@@H](C(=O)OC)CCC[C@@H]1S(C)(=O)=O

1: C1-C2-C3-O4 62°; C2-C3-O4-H23 74°; C3-C5-C6-O7 -35°; C5-C6-O8-C9 177°; C12-C13-S14-C15 157°; C2 on C3 axial; O4 on C3 equatorial; C6 on C5 equatorial; S14 on C13 axial; hydrogen bond O4-H···O7 1.89 Å | 0.000
2: C1-C2-C3-O4 -63°; C2-C3-O4-H23 -70°; C3-C5-C6-O7 47°; C5-C6-O8-C9 -177°; C12-C13-S14-C15 39°; C2 on C3 equatorial; O4 on C3 axial; C6 on C5 axial; S14 on C13 equatorial; hydrogen bond O4-H···O16 1.94 Å | 0.021
3: C1-C2-C3-O4 -63°; C2-C3-O4-H23 -68°; C3-C5-C6-O7 -136°; C5-C6-O8-C9 179°; C12-C13-S14-C15 36°; C2 on C3 equatorial; O4 on C3 axial; C6 on C5 axial; S14 on C13 equatorial; hydrogen bond O4-H···O17 1.93 Å | 0.114
4: C1-C2-C3-O4 26°; C2-C3-O4-H23 -74°; C3-C5-C6-O7 47°; C5-C6-O8-C9 -177°; C12-C13-S14-C15 44°; C2 on C3 equatorial; O4 on C3 axial; C6 on C5 axial; S14 on C13 equatorial; hydrogen bond O4-H···O16 1.98 Å | 0.129

CC[C@@]1(O)[C@@H](C(=O)OC)CCC[C@H]1S(C)(=O)=O

1: C1-C2-C3-O4 -53°; C2-C3-O4-H23 83°; C3-C5-C6-O7 124°; C5-C6-O8-C9 179°; C12-C13-S14-C15 180°; C2 on C3 axial; O4 on C3 equatorial; C6 on C5 equatorial; S14 on C13 equatorial | 0.000
2: C1-C2-C3-O4 -179°; C2-C3-O4-H23 74°; C3-C5-C6-O7 -56°; C5-C6-O8-C9 -179°; C12-C13-S14-C15 -176°; C2 on C3 axial; O4 on C3 equatorial; C6 on C5 equatorial; S14 on C13 equatorial; hydrogen bond O4-H···O7 1.98 Å | 0.023
3: C1-C2-C3-O4 -179°; C2-C3-O4-H23 71°; C3-C5-C6-O7 116°; C5-C6-O8-C9 178°; C12-C13-S14-C15 -176°; C2 on C3 axial; O4 on C3 equatorial; C6 on C5 equatorial; S14 on C13 equatorial | 0.052
4: C1-C2-C3-O4 -47°; C2-C3-O4-H23 -64°; C3-C5-C6-O7 106°; C5-C6-O8-C9 179°; C12-C13-S14-C15 -80°; C2 on C3 axial; O4 on C3 equatorial; C6 on C5 equatorial; S14 on C13 equatorial; hydrogen bond O4-H···O16 1.91 Å | 0.058

CC[C@@]1(O)[C@H](C(=O)OC)CCC[C@@H]1S(C)(=O)=O

1: C1-C2-C3-O4 178°; C2-C3-O4-H23 73°; C3-C5-C6-O7 -47°; C5-C6-O8-C9 178°; C12-C13-S14-C15 -69°; C2 on C3 equatorial; O4 on C3 axial; C6 on C5 equatorial; S14 on C13 equatorial; hydrogen bond O4-H···O7 1.96 Å | 0.000
2: C1-C2-C3-O4 -65°; C2-C3-O4-H23 136°; C3-C5-C6-O7 52°; C5-C6-O8-C9 177°; C12-C13-S14-C15 157°; C2 on C3 axial; O4 on C3 equatorial; C6 on C5 axial; S14 on C13 axial; hydrogen bond O4-H···O7 1.77 Å | 0.121
3: C1-C2-C3-O4 59°; C2-C3-O4-H23 131°; C3-C5-C6-O7 51°; C5-C6-O8-C9 177°; C12-C13-S14-C15 156°; C2 on C3 axial; O4 on C3 equatorial; C6 on C5 axial; S14 on C13 axial; hydrogen bond O4-H···O7 1.76 Å | 0.126
4: C1-C2-C3-O4 -66°; C2-C3-O4-H23 138°; C3-C5-C6-O7 48°; C5-C6-O8-C9 177°; C12-C13-S14-C15 166°; C2 on C3 axial; O4 on C3 equatorial; C6 on C5 axial; S14 on C13 axial; hydrogen bond O4-H···O7 1.76 Å | 0.126
5: C1-C2-C3-O4 -174°; C2-C3-O4-H23 -66°; C3-C5-C6-O7 83°; C5-C6-O8-C9 178°; C12-C13-S14-C15 147°; C2 on C3 equatorial; O4 on C3 axial; C6 on C5 equatorial; S14 on C13 equatorial; hydrogen bond O4-H···O17 1.95 Å | 0.156

CC[C@]1(O)[C@@H](C(=O)OC)CCC[C@@H]1S(C)(=O)=O

1: C1-C2-C3-O4 63°; C2-C3-O4-H23 69°; C3-C5-C6-O7 62°; C5-C6-O8-C9 179°; C12-C13-S14-C15 79°; C2 on C3 axial; O4 on C3 equatorial; C6 on C5 axial; S14 on C13 equatorial; hydrogen bond O4-H···O16 1.92 Å | 0.000
2: C1-C2-C3-O4 67°; C2-C3-O4-H23 -171°; C3-C5-C6-O7 -10°; C5-C6-O8-C9 177°; C12-C13-S14-C15 178°; C2 on C3 axial; O4 on C3 equatorial; C6 on C5 axial; S14 on C13 equatorial; hydrogen bond O4-H···O7 1.89 Å | 0.045
3: C1-C2-C3-O4 65°; C2-C3-O4-H23 -78°; C3-C5-C6-O7 84°; C5-C6-O8-C9 177°; C12-C13-S14-C15 177°; C2 on C3 axial; O4 on C3 equatorial; C6 on C5 axial; S14 on C13 equatorial | 0.183

CC[C@@]1(O)[C@@](C)(B(O)O)CC[C@@H]2NC[C@@H](OC)CC[C@@]21B(O)O

1: C1-C2-C3-O4 -19°; C2-C3-O4-H29 -144°; C3-C5-B7-O8 -30°; C5-B7-O8-H33 -173°; C5-B7-O9-H34 -5°; C2 on C3 equatorial; O4 on C3 axial; C6 on C5 equatorial; B7 on C5 axial; N13 on C12 axial; C19 on C20 equatorial; B21 on C20 axial; hydrogen bond O4-H···N13 1.89 Å | 0.000
2: C1-C2-C3-O4 12°; C2-C3-O4-H29 46°; C3-C5-B7-O8 153°; C5-B7-O8-H33 175°; C5-B7-O9-H34 -174°; C2 on C3 equatorial; O4 on C3 axial; C6 on C5 equatorial; B7 on C5 axial; N13 on C12 axial; C19 on C20 equatorial; B21 on C20 axial | 0.413
3: C1-C2-C3-O4 54°; C2-C3-O4-H29 46°; C3-C5-B7-O8 -126°; C5-B7-O8-H33 -178°; C5-B7-O9-H34 -179°; C2 on C3 equatorial; O4 on C3 axial; C6 on C5 equatorial; B7 on C5 axial; N13 on C12 axial; C19 on C20 equatorial; B21 on C20 axial | 0.468